**Reaction enthalpies from bond strengths (calculated, isolated molecules, 298.15 K, bond dissociation enthalpies in kJ/mol, ±1.8 kJ/mol)**

O=CC=CCC=O + [H][H] (hydrogen) -> C=O (formaldehyde) + CC=CC=O: ΔH -17 kJ/mol
  broken: C-C in O=CC=CCC=O 274, H-H in [H][H] (hydrogen) 435
  formed: C-H in C=O (formaldehyde) 368, C-H in CC=CC=O 358